# Calculated conformers (isolated molecules, atoms numbered as in the SMILES, hydrogens last, ±0.4 kJ/mol)

## CC(C)[C@@H]1CC[C@H](c2ccc(N)cc2)C1=O

conformer	shape	energy above the lowest (kJ/mol)
1	C1-C2-C4-C5 -64°; C6-C7-C8-C9 -179°; C10-C11-N12-H32 156°	0.00
2	C1-C2-C4-C5 -63°; C6-C7-C8-C9 -178°; C10-C11-N12-H32 -155°	0.14
3	C1-C2-C4-C5 74°; C6-C7-C8-C9 -179°; C10-C11-N12-H32 27°	3.14
4	C1-C2-C4-C5 72°; C6-C7-C8-C9 -174°; C10-C11-N12-H32 -26°	3.22
5	C1-C2-C4-C5 -171°; C6-C7-C8-C9 -4°; C10-C11-N12-H32 -27°	5.73

## CO[C@@]12CCCC[C@@H]1NCN([C@@H](O)c1ccccc1)C2

conformer	shape	energy above the lowest (kJ/mol)
1	C1-O2-C3-C4 78°; C10-N11-C12-O13 -60°; N11-C12-O13-H37 78°; N11-C12-C14-C15 -153°	0.00
2	C1-O2-C3-C4 62°; C10-N11-C12-O13 64°; N11-C12-O13-H37 74°; N11-C12-C14-C15 34°	0.10
3	C1-O2-C3-C4 63°; C10-N11-C12-O13 67°; N11-C12-O13-H37 -71°; N11-C12-C14-C15 50°	0.86
4	C1-O2-C3-C4 77°; C10-N11-C12-O13 59°; N11-C12-O13-H37 64°; N11-C12-C14-C15 122°	2.39
5	C1-O2-C3-C4 62°; C10-N11-C12-O13 177°; N11-C12-O13-H37 69°; N11-C12-C14-C15 -46°	5.42

## CO[C@@]12CCCC[C@H]1NCN([C@H](O)c1ccccc1)C2

conformer	shape	energy above the lowest (kJ/mol)
1	C1-O2-C3-C4 52°; C10-N11-C12-O13 52°; N11-C12-O13-H37 48°; N11-C12-C14-C15 -52°; O2 on C3 axial; C20 on C3 equatorial; N9 on C8 equatorial; O2 on C3 axial; C4 on C3 equatorial; C7 on C8 equatorial; C12 on N11 axial; hydrogen bond O13-H···O2 1.81 Å	0.00
2	C1-O2-C3-C4 63°; C10-N11-C12-O13 -71°; N11-C12-O13-H37 71°; N11-C12-C14-C15 129°; O2 on C3 axial; C20 on C3 equatorial; N9 on C8 equatorial; O2 on C3 axial; C4 on C3 equatorial; C7 on C8 equatorial; C12 on N11 equatorial	7.84
3	C1-O2-C3-C4 76°; C10-N11-C12-O13 71°; N11-C12-O13-H37 43°; N11-C12-C14-C15 91°; O2 on C3 axial; C20 on C3 equatorial; N9 on C8 equatorial; O2 on C3 axial; C4 on C3 equatorial; C7 on C8 equatorial; C12 on N11 equatorial	11.07
4	C1-O2-C3-C4 76°; C10-N11-C12-O13 -178°; N11-C12-O13-H37 -75°; N11-C12-C14-C15 46°; O2 on C3 axial; C20 on C3 equatorial; N9 on C8 equatorial; O2 on C3 axial; C4 on C3 equatorial; C7 on C8 equatorial; C12 on N11 equatorial	13.24
5	C1-O2-C3-C4 49°; C10-N11-C12-O13 54°; N11-C12-O13-H37 48°; N11-C12-C14-C15 -50°; hydrogen bond O13-H···O2 1.80 Å	25.40